Bond dissociation enthalpies of CC=C=CCCO (calculated, gas phase, 298.15 K, ±0.4 kcal/mol)

{"bond": "C-C", "radicals_formed": "[CH2]C=C=CC + [CH2]O", "bond_dissociation_enthalpy_kcal_per_mol": 74.9}
{"bond": "C-C", "radicals_formed": "methyl radical, [CH3] + [CH]=C=CCCO", "bond_dissociation_enthalpy_kcal_per_mol": 79.4}
{"bond": "C-C", "radicals_formed": "[CH]=C=CC + [CH2]CO", "bond_dissociation_enthalpy_kcal_per_mol": 80.1}
{"bond": "C-H", "radicals_formed": "C[C]=C=CCCO + hydrogen atom, [H]", "bond_dissociation_enthalpy_kcal_per_mol": 86.8}
{"bond": "C-H", "radicals_formed": "CC=C=[C]CCO + hydrogen atom, [H]", "bond_dissociation_enthalpy_kcal_per_mol": 87.6}
{"bond": "C-H", "radicals_formed": "CC=C=C[CH]CO + hydrogen atom, [H]", "bond_dissociation_enthalpy_kcal_per_mol": 88.4}
{"bond": "C-H", "radicals_formed": "[CH2]C=C=CCCO + hydrogen atom, [H]", "bond_dissociation_enthalpy_kcal_per_mol": 88.7}
{"bond": "C-H", "radicals_formed": "CC=C=CC[CH]O + hydrogen atom, [H]", "bond_dissociation_enthalpy_kcal_per_mol": 94.9}
{"bond": "C-O", "radicals_formed": "[CH2]CC=C=CC + hydroxyl radical, [OH]", "bond_dissociation_enthalpy_kcal_per_mol": 95.4}
{"bond": "O-H", "radicals_formed": "CC=C=CCC[O] + hydrogen atom, [H]", "bond_dissociation_enthalpy_kcal_per_mol": 106.0}